Tautomeric equilibria, computed (isolated molecules, 298.15 K, ±0.4 kcal/mol)

tautomer A: tautomer B; ΔH (A to B) (kcal/mol); ΔG (A to B) (kcal/mol)
CC(=O)CCP(=O)(O)O: CC(O)=CCP(=O)(O)O; 8.8; 9.0
CC(=O)CCP(=O)(O)O: C=C(O)CCP(=O)(O)O; 12.1; 13.1